**Geometry (calculated, gas phase, Å, at the energy minimum)**

C=CCNC(=O)[C@@H](N)OC(F)(F)F, C6H9F3N2O2

22
C=CCNC(=O)[C@@H](N)OC(F)(F)F
C 1.92 -1.66 3.12
C 0.79 -1.20 2.60
C 0.64 0.19 2.06
N 0.26 0.17 0.66
C -0.78 0.87 0.18
O -1.51 1.57 0.86
C -1.07 0.69 -1.31
N -1.62 1.89 -1.83
O 0.19 0.36 -1.96
C 0.08 -0.42 -3.04
F -0.81 0.05 -3.93
F -0.31 -1.66 -2.73
F 1.26 -0.50 -3.62
H 2.81 -1.04 3.17
H 1.99 -2.67 3.51
H -0.09 -1.83 2.55
H 1.57 0.75 2.19
H -0.15 0.73 2.57
H 0.85 -0.30 -0.01
H -1.72 -0.18 -1.42
H -2.33 1.74 -2.53
H -1.99 2.45 -1.07

Rotational constants (GHz): 1.162, 0.432, 0.340

C=C[C@@H]1CO[C@H](C(=O)NC2CCC2)S[C@@]1(NO)C(F)F, C12H18F2N2O3S

38
C=C[C@@H]1CO[C@H](C(=O)NC2CCC2)S[C@@]1(NO)C(F)F
C -2.76 0.80 0.81
C -2.80 1.42 -0.37
C -2.02 1.04 -1.60
C -1.53 -0.41 -1.59
O -0.51 -0.66 -0.62
C 0.69 -0.03 -0.94
C 1.78 -0.42 0.06
O 2.88 0.09 -0.02
N 1.40 -1.34 0.97
C 2.27 -1.80 2.01
C 2.52 -3.32 2.18
C 2.57 -3.07 3.70
C 1.77 -1.77 3.47
S 0.60 1.79 -0.85
C -0.88 2.05 -1.88
N -1.22 3.44 -1.53
O -2.52 3.77 -2.03
C -0.43 2.10 -3.34
F -1.48 2.37 -4.17
F 0.06 0.90 -3.75
H -2.11 -0.04 1.00
H -3.39 1.15 1.62
H -3.45 2.27 -0.49
H -2.70 1.12 -2.45
H -1.17 -0.71 -2.58
H -2.36 -1.06 -1.31
H 1.03 -0.31 -1.94
H 0.45 -1.66 0.92
H 3.21 -1.26 1.91
H 3.39 -3.75 1.68
H 1.63 -3.88 1.90
H 2.13 -3.82 4.35
H 3.58 -2.86 4.03
H 2.00 -0.89 4.07
H 0.70 -1.96 3.51
H -1.33 3.48 -0.53
H -2.34 4.39 -2.73
H 0.33 2.86 -3.48

Rotational constants (GHz): 0.671, 0.164, 0.152

CO/C(CSC)=N\CO, C5H11NO2S

20
CO/C(CSC)=N\CO
C 2.27 -0.58 -1.06
O 1.45 -0.53 0.10
C 0.10 -0.55 -0.04
C -0.52 -0.39 -1.40
S -0.45 1.32 -1.99
C -1.51 2.10 -0.77
N -0.65 -0.63 0.98
C 0.00 -0.73 2.27
O -0.96 -0.66 3.29
H 2.08 0.26 -1.73
H 2.14 -1.52 -1.60
H 3.29 -0.52 -0.70
H -1.56 -0.70 -1.32
H -0.03 -0.99 -2.15
H -1.51 3.16 -1.00
H -2.52 1.71 -0.83
H -1.12 1.95 0.24
H 0.70 0.09 2.44
H 0.56 -1.67 2.32
H -1.74 -1.11 2.96

Rotational constants (GHz): 1.780, 0.895, 0.658

CSc1c[nH]c2cc(S)ccc12, C9H9NS2

21
CSc1c[nH]c2cc(S)ccc12
C 0.68 -2.49 2.36
S 0.90 -0.76 2.84
C -0.12 0.01 1.65
C -1.35 0.57 1.89
N -1.84 1.11 0.72
C -0.93 0.91 -0.29
C -0.98 1.29 -1.63
C 0.10 0.95 -2.43
S 0.01 1.35 -4.15
C 1.20 0.25 -1.90
C 1.25 -0.10 -0.57
C 0.17 0.22 0.26
H -0.35 -2.80 2.53
H 1.34 -3.08 3.00
H 0.95 -2.64 1.32
H -1.91 0.62 2.81
H -2.72 1.58 0.63
H -1.82 1.84 -2.04
H 1.27 1.78 -4.27
H 2.02 -0.01 -2.56
H 2.11 -0.61 -0.16

Rotational constants (GHz): 1.757, 0.381, 0.327

CC(C)(C)c1c2c(F)nccc2cn1[Si](C)(C)C, C14H21FN2Si

39
CC(C)(C)c1c2c(F)nccc2cn1[Si](C)(C)C
C 1.08 -0.06 -2.16
C 1.46 0.68 -0.88
C 2.93 0.32 -0.63
C 1.32 2.19 -1.13
C 0.64 0.27 0.33
C 0.93 0.52 1.67
C 1.83 1.34 2.41
F 2.65 2.17 1.74
N 1.92 1.41 3.69
C 1.06 0.63 4.44
C 0.10 -0.17 3.90
C 0.01 -0.22 2.48
C -0.84 -0.87 1.62
N -0.48 -0.57 0.31
Si -1.76 -0.91 -0.92
C -2.35 0.70 -1.64
C -1.28 -2.20 -2.17
C -3.22 -1.63 -0.00
H 1.15 -1.14 -2.03
H 1.78 0.23 -2.94
H 0.09 0.19 -2.52
H 3.03 -0.76 -0.49
H 3.53 0.60 -1.50
H 3.35 0.82 0.24
H 0.29 2.45 -1.36
H 1.63 2.77 -0.26
H 1.95 2.48 -1.98
H 1.19 0.71 5.51
H -0.56 -0.74 4.53
H -1.67 -1.51 1.84
H -2.69 1.35 -0.83
H -3.21 0.50 -2.29
H -1.61 1.25 -2.22
H -0.81 -1.82 -3.07
H -0.62 -2.94 -1.72
H -2.20 -2.72 -2.47
H -3.01 -2.60 0.45
H -4.01 -1.78 -0.74
H -3.61 -0.96 0.77

Rotational constants (GHz): 0.583, 0.313, 0.232